**Bond dissociation enthalpy by substituent, computed (isolated molecules, 298.15 K, machine-learned potential, ±0.6 kcal/mol)**

substituent	molecule	product	bond dissociation enthalpy (kcal/mol)
dimethylamino	COC(=O)COC(=O)CN(C)C	COC(=O)COC(=O)[CH]N(C)C + [H]	81.1
ethyl	CCCC(=O)OCC(=O)OC	CC[CH]C(=O)OCC(=O)OC + [H]	94.3
aminomethyl	COC(=O)COC(=O)CCN	COC(=O)COC(=O)[CH]CN + [H]	95.6
methoxycarbonyl	COC(=O)COC(=O)CC(=O)OC	COC(=O)[CH]C(=O)OCC(=O)OC + [H]	96.8
methylsulfonyl	COC(=O)COC(=O)CS(C)(=O)=O	COC(=O)COC(=O)[CH]S(C)(=O)=O + [H]	100.0